# Computed conformers (gas phase, atoms numbered as in the SMILES, hydrogens last, machine-learned potential, ±0.1 kcal/mol)

## C[C@H](/N=C/c1nc2cccnc2c2snnc12)[C@H]1CNCC[C@H]1F

conformer: shape, energy above the lowest (kcal/mol)
1: C1-C2-N3-C4 115°; N3-C4-C5-N6 155°; C1-C2-C18-C19 -64°; C2 on C18 equatorial; F24 on C23 axial, 0.00
2: C1-C2-N3-C4 122°; N3-C4-C5-N6 161°; C1-C2-C18-C19 78°; C2 on C18 equatorial; F24 on C23 axial, 0.63
3: C1-C2-N3-C4 -3°; N3-C4-C5-N6 -155°; C1-C2-C18-C19 -170°; C2 on C18 equatorial; F24 on C23 axial, 0.70
4: C1-C2-N3-C4 120°; N3-C4-C5-N6 -171°; C1-C2-C18-C19 78°; C2 on C18 equatorial; F24 on C23 axial, 1.02
5: C1-C2-N3-C4 -2°; N3-C4-C5-N6 11°; C1-C2-C18-C19 -54°; C2 on C18 equatorial; F24 on C23 axial, 2.24

## C[C@H](/N=C/c1nc2cccnc2c2snnc12)[C@H]1CNCC[C@@H]1F

1: C1-C2-N3-C4 111°; N3-C4-C5-N6 147°; C1-C2-C18-C19 57°; C2 on C18 equatorial; F24 on C23 equatorial, 0.00
2: C1-C2-N3-C4 113°; N3-C4-C5-N6 -12°; C1-C2-C18-C19 57°; C2 on C18 equatorial; F24 on C23 equatorial, 1.38
3: C1-C2-N3-C4 5°; N3-C4-C5-N6 -154°; C1-C2-C18-C19 70°; C2 on C18 equatorial; F24 on C23 equatorial, 1.46
4: C1-C2-N3-C4 107°; N3-C4-C5-N6 154°; C1-C2-C18-C19 166°; C2 on C18 equatorial; F24 on C23 equatorial, 1.74
5: C1-C2-N3-C4 109°; N3-C4-C5-N6 -175°; C1-C2-C18-C19 175°; C2 on C18 equatorial; F24 on C23 equatorial, 2.38

## C[C@H](/N=C/c1nc2cccnc2c2snnc12)[C@@H]1CNCC[C@H]1F

1: C1-C2-N3-C4 123°; N3-C4-C5-N6 159°; C1-C2-C18-C19 66°; C2 on C18 equatorial; F24 on C23 equatorial, 0.00
2: C1-C2-N3-C4 106°; N3-C4-C5-N6 156°; C1-C2-C18-C19 178°; C2 on C18 axial; F24 on C23 axial, 0.08
3: C1-C2-N3-C4 109°; N3-C4-C5-N6 153°; C1-C2-C18-C19 -172°; C2 on C18 equatorial; F24 on C23 equatorial, 0.14
4: C1-C2-N3-C4 105°; N3-C4-C5-N6 -2°; C1-C2-C18-C19 -175°; C2 on C18 equatorial; F24 on C23 equatorial, 1.50